# Bond dissociation enthalpy by substituent (computed, isolated molecules, 298.15 K, machine-learned potential, ±0.5 kcal/mol)

substituent: molecule, product, bond dissociation enthalpy (kcal/mol)
methylthio: CSC1CCN(C(C)=O)C1, CSC1[CH]CN(C(C)=O)C1 + [H], 98.3
aminomethyl: CC(=O)N1CCC(CN)C1, CC(=O)N1C[CH]C(CN)C1 + [H], 99.1
carbamoyl: CC(=O)N1CCC(C(N)=O)C1, CC(=O)N1C[CH]C(C(N)=O)C1 + [H], 99.3
methyl: CC(=O)N1CCC(C)C1, CC(=O)N1C[CH]C(C)C1 + [H], 99.5
trifluoromethyl: CC(=O)N1CCC(C(F)(F)F)C1, CC(=O)N1C[CH]C(C(F)(F)F)C1 + [H], 99.5
amino: CC(=O)N1CCC(N)C1, CC(=O)N1C[CH]C(N)C1 + [H], 99.9
fluoro: CC(=O)N1CCC(F)C1, CC(=O)N1C[CH]C(F)C1 + [H], 100.2
methoxycarbonyl: COC(=O)C1CCN(C(C)=O)C1, COC(=O)C1[CH]CN(C(C)=O)C1 + [H], 100.3

isopropyl: CC(C)c1cc2ccccc2o1, CC(C)c1[c]c2ccccc2o1 + [H], 120.0
vinyl: C=Cc1cc2ccccc2o1, C=Cc1[c]c2ccccc2o1 + [H], 120.2
hydroxymethyl: OCc1cc2ccccc2o1, OCc1[c]c2ccccc2o1 + [H], 120.2
methylthio: CSc1cc2ccccc2o1, CSc1[c]c2ccccc2o1 + [H], 120.4
ethynyl: C#Cc1cc2ccccc2o1, C#Cc1[c]c2ccccc2o1 + [H], 120.6
amino: Nc1cc2ccccc2o1, Nc1[c]c2ccccc2o1 + [H], 120.8
bromo: Brc1cc2ccccc2o1, Brc1[c]c2ccccc2o1 + [H], 121.2
chloro: Clc1cc2ccccc2o1, Clc1[c]c2ccccc2o1 + [H], 121.4